**Enthalpies of homolysis (calculated, gas phase, 298.15 K, ±2 kJ/mol)**

NC(=O)c1nc2ccc(C(=O)O)cc2[nH]1:

| bond | radicals formed | enthalpy of homolysis (kJ/mol) |
| --- | --- | --- |
| C-N | amino radical ([NH2]) + O=[C]c1nc2ccc(C(=O)O)cc2[nH]1 | 448.1 |
| C-C | NC(=O)c1nc2cc[c]cc2[nH]1 + O=[C]O | 450.4 |
| N-H | NC(=O)C1=Nc2ccc(C(=O)O)cc2[N]1 + hydrogen atom ([H]) | 450.7 |
| C-O | NC(=O)c1nc2ccc([C]=O)cc2[nH]1 + hydroxyl radical ([OH]) | 457.8 |
| O-H | NC(=O)c1nc2ccc(C([O])=O)cc2[nH]1 + hydrogen atom ([H]) | 458.0 |
| C-C | N[C]=O + O=C(O)c1ccc2n[c][nH]c2c1 | 459.9 |
| C-H | NC(=O)c1nc2c[c]c(C(=O)O)cc2[nH]1 + hydrogen atom ([H]) | 478.0 |
| C-H | NC(=O)c1nc2[c]cc(C(=O)O)cc2[nH]1 + hydrogen atom ([H]) | 481.0 |
| C-H | NC(=O)c1nc2ccc(C(=O)O)[c]c2[nH]1 + hydrogen atom ([H]) | 481.2 |
| N-H | [NH]C(=O)c1nc2ccc(C(=O)O)cc2[nH]1 + hydrogen atom ([H]) | 488.6 |

NC(=O)c1nc2ccc(C(F)(F)F)cc2[nH]1:

| bond | radicals formed | enthalpy of homolysis (kJ/mol) |
| --- | --- | --- |
| C-N | amino radical ([NH2]) + O=[C]c1nc2ccc(C(F)(F)F)cc2[nH]1 | 447.9 |
| N-H | NC(=O)C1=Nc2ccc(C(F)(F)F)cc2[N]1 + hydrogen atom ([H]) | 453.2 |
| C-C | N[C]=O + FC(F)(F)c1ccc2n[c][nH]c2c1 | 460.1 |
| C-C | NC(=O)c1nc2cc[c]cc2[nH]1 + F[C](F)F | 463.9 |
| C-H | NC(=O)c1nc2c[c]c(C(F)(F)F)cc2[nH]1 + hydrogen atom ([H]) | 478.7 |
| C-H | NC(=O)c1nc2[c]cc(C(F)(F)F)cc2[nH]1 + hydrogen atom ([H]) | 481.6 |
| C-H | NC(=O)c1nc2ccc(C(F)(F)F)[c]c2[nH]1 + hydrogen atom ([H]) | 482.7 |
| N-H | [NH]C(=O)c1nc2ccc(C(F)(F)F)cc2[nH]1 + hydrogen atom ([H]) | 488.8 |
| C-F | NC(=O)c1nc2ccc([C](F)F)cc2[nH]1 + fluorine atom ([F]) | 497.8 |

NC(=O)c1nc2ccc(C3CC3)cc2[nH]1:

| bond | radicals formed | enthalpy of homolysis (kJ/mol) |
| --- | --- | --- |
| C-H | NC(=O)c1nc2ccc([C]3CC3)cc2[nH]1 + hydrogen atom ([H]) | 405.3 |
| N-H | NC(=O)C1=Nc2ccc(C3CC3)cc2[N]1 + hydrogen atom ([H]) | 432.7 |
| C-N | amino radical ([NH2]) + O=[C]c1nc2ccc(C3CC3)cc2[nH]1 | 444.6 |
| C-H | NC(=O)c1nc2ccc(C3[CH]C3)cc2[nH]1 + hydrogen atom ([H]) | 452.4 |
| C-C | N[C]=O + [c]1nc2ccc(C3CC3)cc2[nH]1 | 461.9 |
| C-H | NC(=O)c1nc2c[c]c(C3CC3)cc2[nH]1 + hydrogen atom ([H]) | 470.5 |
| C-C | NC(=O)c1nc2cc[c]cc2[nH]1 + [CH]1CC1 | 472.4 |
| C-H | NC(=O)c1nc2ccc(C3CC3)[c]c2[nH]1 + hydrogen atom ([H]) | 475.6 |
| C-H | NC(=O)c1nc2[c]cc(C3CC3)cc2[nH]1 + hydrogen atom ([H]) | 478.7 |
| N-H | [NH]C(=O)c1nc2ccc(C3CC3)cc2[nH]1 + hydrogen atom ([H]) | 486.6 |

NC(=O)c1nc2ccc(C=O)cc2[nH]1:

| bond | radicals formed | enthalpy of homolysis (kJ/mol) |
| --- | --- | --- |
| C-H | NC(=O)c1nc2ccc([C]=O)cc2[nH]1 + hydrogen atom ([H]) | 380.7 |
| C-C | NC(=O)c1nc2cc[c]cc2[nH]1 + formyl radical ([CH]=O) | 418.5 |
| C-N | amino radical ([NH2]) + O=[C]c1nc2ccc(C=O)cc2[nH]1 | 448.5 |
| N-H | NC(=O)C1=Nc2ccc(C=O)cc2[N]1 + hydrogen atom ([H]) | 450.9 |
| C-C | N[C]=O + O=Cc1ccc2n[c][nH]c2c1 | 459.4 |
| C-H | NC(=O)c1nc2c[c]c(C=O)cc2[nH]1 + hydrogen atom ([H]) | 476.3 |
| C-H | NC(=O)c1nc2ccc(C=O)[c]c2[nH]1 + hydrogen atom ([H]) | 480.1 |
| C-H | NC(=O)c1nc2[c]cc(C=O)cc2[nH]1 + hydrogen atom ([H]) | 481.0 |
| N-H | [NH]C(=O)c1nc2ccc(C=O)cc2[nH]1 + hydrogen atom ([H]) | 489.0 |

NC(=O)c1nc2ccc(CO)cc2[nH]1:

| bond | radicals formed | enthalpy of homolysis (kJ/mol) |
| --- | --- | --- |
| C-O | [CH2]c1ccc2nc(C(N)=O)[nH]c2c1 + hydroxyl radical ([OH]) | 338.5 |
| C-H | NC(=O)c1nc2ccc([CH]O)cc2[nH]1 + hydrogen atom ([H]) | 344.7 |
| C-C | NC(=O)c1nc2cc[c]cc2[nH]1 + [CH2]O | 416.9 |
| O-H | NC(=O)c1nc2ccc(C[O])cc2[nH]1 + hydrogen atom ([H]) | 438.0 |
| N-H | NC(=O)C1=Nc2ccc(CO)cc2[N]1 + hydrogen atom ([H]) | 444.4 |
| C-N | amino radical ([NH2]) + O=[C]c1nc2ccc(CO)cc2[nH]1 | 445.7 |
| C-C | N[C]=O + OCc1ccc2n[c][nH]c2c1 | 460.8 |
| C-H | NC(=O)c1nc2c[c]c(CO)cc2[nH]1 + hydrogen atom ([H]) | 473.1 |
| C-H | NC(=O)c1nc2[c]cc(CO)cc2[nH]1 + hydrogen atom ([H]) | 479.4 |
| C-H | NC(=O)c1nc2ccc(CO)[c]c2[nH]1 + hydrogen atom ([H]) | 480.7 |
| N-H | [NH]C(=O)c1nc2ccc(CO)cc2[nH]1 + hydrogen atom ([H]) | 486.9 |

NC(=O)c1nc2ccc(S)cc2[nH]1:

| bond | radicals formed | enthalpy of homolysis (kJ/mol) |
| --- | --- | --- |
| S-H | NC(=O)c1nc2ccc([S])cc2[nH]1 + hydrogen atom ([H]) | 330.8 |
| C-S | NC(=O)c1nc2cc[c]cc2[nH]1 + sulfanyl radical ([SH]) | 366.7 |
| N-H | NC(=O)C1=Nc2ccc(S)cc2[N]1 + hydrogen atom ([H]) | 427.8 |
| C-N | amino radical ([NH2]) + O=[C]c1nc2ccc(S)cc2[nH]1 | 445.4 |
| C-C | N[C]=O + Sc1ccc2n[c][nH]c2c1 | 461.4 |
| C-H | NC(=O)c1nc2c[c]c(S)cc2[nH]1 + hydrogen atom ([H]) | 473.6 |
| C-H | NC(=O)c1nc2ccc(S)[c]c2[nH]1 + hydrogen atom ([H]) | 477.2 |
| C-H | NC(=O)c1nc2[c]cc(S)cc2[nH]1 + hydrogen atom ([H]) | 479.4 |
| N-H | [NH]C(=O)c1nc2ccc(S)cc2[nH]1 + hydrogen atom ([H]) | 486.7 |

NCc1ccc2nc(C(F)(F)F)[nH]c2c1:

| bond | radicals formed | enthalpy of homolysis (kJ/mol) |
| --- | --- | --- |
| C-N | amino radical ([NH2]) + [CH2]c1ccc2nc(C(F)(F)F)[nH]c2c1 | 306.7 |
| C-H | N[CH]c1ccc2nc(C(F)(F)F)[nH]c2c1 + hydrogen atom ([H]) | 334.9 |
| C-C | [CH2]N + FC(F)(F)c1nc2cc[c]cc2[nH]1 | 402.4 |
| N-H | NCc1ccc2c(c1)[N]C(C(F)(F)F)=N2 + hydrogen atom ([H]) | 415.0 |
| N-H | [NH]Cc1ccc2nc(C(F)(F)F)[nH]c2c1 + hydrogen atom ([H]) | 422.9 |
| C-C | NCc1ccc2n[c][nH]c2c1 + F[C](F)F | 462.6 |
| C-H | NCc1[c]cc2nc(C(F)(F)F)[nH]c2c1 + hydrogen atom ([H]) | 473.0 |
| C-H | NCc1[c]c2[nH]c(C(F)(F)F)nc2cc1 + hydrogen atom ([H]) | 478.4 |
| C-H | NCc1c[c]c2nc(C(F)(F)F)[nH]c2c1 + hydrogen atom ([H]) | 480.4 |
| C-F | NCc1ccc2nc([C](F)F)[nH]c2c1 + fluorine atom ([F]) | 497.7 |

NCc1ccc2nc(C=O)[nH]c2c1:

| bond | radicals formed | enthalpy of homolysis (kJ/mol) |
| --- | --- | --- |
| C-N | amino radical ([NH2]) + [CH2]c1ccc2nc(C=O)[nH]c2c1 | 303.5 |
| C-H | N[CH]c1ccc2nc(C=O)[nH]c2c1 + hydrogen atom ([H]) | 329.5 |
| C-H | NCc1ccc2nc([C]=O)[nH]c2c1 + hydrogen atom ([H]) | 395.5 |
| C-C | [CH2]N + O=Cc1nc2cc[c]cc2[nH]1 | 401.9 |
| N-H | [NH]Cc1ccc2nc(C=O)[nH]c2c1 + hydrogen atom ([H]) | 422.7 |
| N-H | NCc1ccc2c(c1)[N]C(C=O)=N2 + hydrogen atom ([H]) | 434.4 |
| C-C | NCc1ccc2n[c][nH]c2c1 + formyl radical ([CH]=O) | 435.1 |
| C-H | NCc1[c]cc2nc(C=O)[nH]c2c1 + hydrogen atom ([H]) | 472.8 |
| C-H | NCc1[c]c2[nH]c(C=O)nc2cc1 + hydrogen atom ([H]) | 478.1 |
| C-H | NCc1c[c]c2nc(C=O)[nH]c2c1 + hydrogen atom ([H]) | 479.9 |